Calculated positions (nm), relaxed molecules. Atoms in no particular order

{"atoms": ["H", "H", "N", "H", "C", "H", "C", "N", "H", "H", "H", "H", "H", "C", "O", "C", "C", "C", "C", "O", "H"],
 "positions": [[-0.4157, -0.2756, 0.1217], [-0.0204, -0.1606, -0.0643], [-0.1536, -0.1312, 0.0911], [0.1411, 0.2704, 0.0038], [0.0042, 0.0348, 0.0168], [0.1442, 0.0047, -0.1468], [-0.3217, -0.2856, 0.1756], [0.3322, 0.3514, -0.1513], [0.4029, 0.3798, -0.2165], [0.2942, 0.4186, -0.0876], [-0.1892, -0.0692, 0.1617], [-0.3229, -0.2184, 0.2612], [-0.0301, 0.1053, 0.0918], [-0.2087, -0.2571, 0.0802], [-0.1699, -0.3373, -0.0021], [-0.0517, -0.0871, 0.0085], [0.1703, 0.1953, -0.0687], [0.2787, 0.2266, -0.1647], [0.1102, 0.0754, -0.0719], [0.319, 0.148, -0.2486], [-0.3131, -0.3883, 0.2099]]}

Bonds of each atom but hydrogen, with their lengths:
N3: H11 0.1005, C14 0.1379, C16 0.1384
C5: H13 0.1085, C16 0.1344, C19 0.1441
C7: H1 0.1088, H12 0.1088, C14 0.1506, H21 0.1086
N8: H9 0.1003, H10 0.1001, C18 0.1364
C14: N3 0.1379, C7 0.1506, O15 0.1213
O15: C14 0.1213
C16: H2 0.1081, N3 0.1384, C5 0.1344
C17: H4 0.1084, C18 0.1481, C19 0.1342
C18: N8 0.1364, C17 0.1481, O20 0.1218
C19: C5 0.1441, H6 0.1085, C17 0.1342
O20: C18 0.1218

Double bonds: C5=C16, C14=O15, C17=C19, C18=O20

SMILES: CC(=O)N/C=C/C=C/C(N)=O

Atoms in the order of the SMILES: C7, C14, O15, N3, C16, C5, C19, C17, C18, N8, O20

---

{"atoms": ["H", "C", "C", "H", "H", "C", "C", "H", "P", "H", "H", "H", "H", "H", "C", "C", "C", "H", "H", "C", "C", "H", "H", "H", "H", "Cl", "H", "C", "H", "H", "C", "C"],
 "positions": [[-0.2143, -0.0419, 0.2311], [-0.156, -0.0148, -0.0358], [-0.1515, 0.0433, -0.1769], [0.2111, 0.018, -0.2802], [0.0721, -0.0904, -0.3009], [-0.1341, 0.0299, 0.2133], [0.2523, -0.1581, 0.2438], [0.1399, -0.0595, -0.1394], [0.0069, 0.1306, -0.2143], [0.0652, 0.2087, -0.4366], [-0.2465, -0.0745, -0.0225], [-0.059, 0.0823, -0.4463], [0.1447, -0.3438, 0.2417], [0.1088, 0.1486, 0.23], [0.1373, -0.236, 0.239], [0.0003, -0.0366, 0.2272], [-0.1511, 0.0898, 0.074], [-0.0715, 0.1616, 0.0544], [-0.2328, 0.1152, -0.1897], [-0.0256, 0.1701, -0.3906], [0.1164, 0.0406, 0.2324], [-0.1021, 0.2474, -0.3969], [-0.1445, 0.1097, 0.2868], [-0.077, -0.2365, 0.2265], [0.3305, 0.042, 0.2447], [-0.3027, 0.1872, 0.0711], [0.3495, -0.2048, 0.2504], [0.117, -0.0149, -0.2361], [-0.0711, -0.082, -0.0209], [-0.1663, -0.0365, -0.2504], [0.0123, -0.1755, 0.2306], [0.2415, -0.0194, 0.2406]]}

Bonds of each atom but hydrogen, with their lengths:
C2: C3 0.1527, H11 0.1092, C17 0.1517, H29 0.1093
C3: C2 0.1527, P9 0.1847, H19 0.1093, H30 0.1095
C6: H1 0.1091, C16 0.1506, C17 0.1526, H23 0.1090
C7: C15 0.1390, H27 0.1080, C32 0.1392
P9: C3 0.1847, C20 0.1836, C28 0.1838
C15: C7 0.1390, H13 0.1081, C31 0.1391
C16: C6 0.1506, C21 0.1395, C31 0.1395
C17: C2 0.1517, C6 0.1526, H18 0.1090, Cl26 0.1802
C20: P9 0.1836, H10 0.1089, H12 0.1092, H22 0.1089
C21: H14 0.1083, C16 0.1395, C32 0.1390
Cl26: C17 0.1802
C28: H4 0.1090, H5 0.1092, H8 0.1089, P9 0.1838
C31: C15 0.1391, C16 0.1395, H24 0.1082
C32: C7 0.1392, C21 0.1390, H25 0.1082

Aromatic bonds: C7:C15, C7:C32, C15:C31, C16:C21, C16:C31, C21:C32

SMILES: CP(C)CC[C@@H](Cl)Cc1ccccc1

Atoms in the order of the SMILES: C28, P9, C20, C3, C2, C17, Cl26, C6, C16, C31, C15, C7, C32, C21

---

{"atoms": ["H", "O", "O", "H", "H", "C", "H", "H", "S", "C", "O", "H", "H", "H", "H", "H", "H", "H", "H", "C", "C", "C", "C", "C", "H", "C", "C", "C", "H", "H", "C", "C", "H", "H"],
 "positions": [[0.2933, -0.052, 0.0141], [-0.0782, 0.0965, -0.1913], [0.0507, 0.0584, -0.3967], [0.2509, -0.1224, -0.3487], [0.0885, 0.3207, -0.1669], [0.0896, -0.0431, 0.0852], [0.0712, 0.0615, 0.0602], [-0.4049, 0.1046, 0.4082], [0.0428, 0.1135, -0.2653], [-0.1456, -0.0595, 0.1705], [0.1643, 0.0626, -0.1791], [-0.1005, -0.1878, 0.3363], [0.1826, 0.2936, -0.3173], [0.0703, -0.1228, -0.1794], [-0.265, -0.0834, 0.4878], [0.1263, -0.0447, 0.188], [-0.0251, -0.2241, 0.1069], [0.0086, 0.3331, -0.3261], [0.2792, -0.2495, -0.2287], [0.1972, -0.0995, -0.0069], [-0.3325, 0.0592, 0.3422], [0.0862, 0.2833, -0.2687], [-0.0426, -0.1198, 0.0792], [-0.2249, 0.0466, 0.1266], [-0.0812, -0.1189, -0.0229], [-0.1611, -0.1052, 0.3013], [-0.2538, -0.0464, 0.3868], [0.1684, -0.0823, -0.1545], [-0.2136, 0.0824, 0.0251], [0.3716, -0.0988, -0.2209], [-0.3177, 0.1055, 0.2118], [0.2742, -0.1418, -0.2443], [0.2098, -0.2066, 0.0118], [-0.3789, 0.1872, 0.1762]]}

Bonds of each atom but hydrogen, with their lengths:
O2: S9 0.1428
O3: S9 0.1427
C6: H7 0.1091, H16 0.1092, C20 0.1525, C23 0.1530
S9: O2 0.1428, O3 0.1427, O11 0.1574, C22 0.1753
C10: C23 0.1503, C24 0.1395, C26 0.1394
O11: S9 0.1574, C28 0.1470
C20: H1 0.1092, C6 0.1525, C28 0.1514, H33 0.1094
C21: H8 0.1080, C27 0.1390, C31 0.1392
C22: H5 0.1085, S9 0.1753, H13 0.1084, H18 0.1086
C23: C6 0.1530, C10 0.1503, H17 0.1093, H25 0.1092
C24: C10 0.1395, H29 0.1082, C31 0.1391
C26: C10 0.1394, H12 0.1083, C27 0.1391
C27: H15 0.1081, C21 0.1390, C26 0.1391
C28: O11 0.1470, H14 0.1090, C20 0.1514, C32 0.1510
C31: C21 0.1392, C24 0.1391, H34 0.1081
C32: H4 0.1087, H19 0.1089, C28 0.1510, H30 0.1090

Double bonds: O2=S9, O3=S9
Aromatic bonds: C10:C24, C10:C26, C21:C27, C21:C31, C24:C31, C26:C27

SMILES: C[C@@H](CCCc1ccccc1)OS(C)(=O)=O

Atoms in the order of the SMILES: C32, C28, C20, C6, C23, C10, C26, C27, C21, C31, C24, O11, S9, C22, O2, O3

---

{"atoms": ["H", "H", "C", "O", "H", "H", "C", "H", "F", "C", "C", "H", "H", "C", "C", "C", "C"],
 "positions": [[0.2232, 0.0829, 0.0395], [0.0171, 0.175, -0.0166], [-0.2049, -0.1261, 0.0803], [0.1221, -0.0685, -0.0645], [-0.3478, 0.0202, 0.1467], [-0.267, -0.2106, 0.1064], [-0.0797, -0.148, 0.025], [-0.0423, -0.2477, 0.007], [0.3151, -0.0296, -0.2575], [0.0003, -0.0391, -0.008], [-0.044, 0.0909, 0.0126], [-0.2046, 0.2123, 0.0849], [0.3978, 0.108, -0.1324], [0.3147, 0.0403, -0.1437], [-0.2503, 0.0036, 0.1031], [0.2202, 0.0249, -0.0517], [-0.1698, 0.1113, 0.0689]]}

Bonds of each atom but hydrogen, with their lengths:
C3: H6 0.1081, C7 0.1386, C15 0.1393
O4: C10 0.1374, C16 0.1361
C7: C3 0.1386, H8 0.1080, C10 0.1391
F9: C14 0.1336
C10: O4 0.1374, C7 0.1391, C11 0.1389
C11: H2 0.1080, C10 0.1389, C17 0.1393
C14: F9 0.1336, H13 0.1078, C16 0.1328
C15: C3 0.1393, H5 0.1081, C17 0.1387
C16: H1 0.1081, O4 0.1361, C14 0.1328
C17: C11 0.1393, H12 0.1080, C15 0.1387

Double bond: C14=C16
Aromatic bonds: C3:C7, C3:C15, C7:C10, C10:C11, C11:C17, C15:C17

SMILES: F/C=C\Oc1ccccc1

Atoms in the order of the SMILES: F9, C14, C16, O4, C10, C11, C17, C15, C3, C7

---

{"atoms": ["H", "H", "F", "H", "C", "C", "H", "C", "H", "C", "C", "H", "C", "C", "F", "C", "H", "C", "F", "C", "N", "H", "H", "H", "C", "C", "C"],
 "positions": [[0.0292, 0.4212, 0.1353], [0.0107, 0.1164, 0.1174], [-0.0975, -0.4683, -0.2243], [-0.102, 0.3666, 0.342], [0.0298, 0.0005, -0.1389], [0.083, -0.2291, -0.1956], [-0.143, 0.0254, -0.0137], [0.1083, -0.0935, -0.207], [0.0671, 0.3383, 0.3761], [-0.0777, -0.0455, -0.0626], [0.0147, 0.3192, 0.1689], [-0.1871, -0.2156, 0.0089], [-0.0477, 0.1663, 0.3529], [-0.104, -0.1815, -0.051], [0.0608, -0.4895, -0.0807], [0.0248, 0.2178, 0.082], [0.0961, 0.1731, -0.2518], [0.0619, 0.1433, -0.1535], [-0.1403, -0.4499, -0.0142], [-0.023, -0.273, -0.1167], [-0.0726, 0.0566, 0.3796], [0.1451, -0.3008, -0.2473], [0.1907, -0.0592, -0.2681], [0.0828, 0.3393, -0.0868], [0.0569, 0.2381, -0.0581], [-0.0504, -0.4201, -0.1083], [-0.0167, 0.3041, 0.3152]]}

Bonds of each atom but hydrogen, with their lengths:
F3: C26 0.1342
C5: C8 0.1401, C10 0.1396, C18 0.1471
C6: C8 0.1384, C20 0.1392, H22 0.1080
C8: C5 0.1401, C6 0.1384, H23 0.1082
C10: C5 0.1396, H7 0.1081, C14 0.1390
C11: H1 0.1084, C16 0.1339, C27 0.1504
C13: N21 0.1156, C27 0.1462
C14: C10 0.1390, H12 0.1080, C20 0.1387
F15: C26 0.1340
C16: H2 0.1083, C11 0.1339, C25 0.1452
C18: C5 0.1471, H17 0.1083, C25 0.1346
F19: C26 0.1335
C20: C6 0.1392, C14 0.1387, C26 0.1499
N21: C13 0.1156
C25: C16 0.1452, C18 0.1346, H24 0.1083
C26: F3 0.1342, F15 0.1340, F19 0.1335, C20 0.1499
C27: H4 0.1091, H9 0.1091, C11 0.1504, C13 0.1462

Double bonds: C11=C16, C18=C25
Triple bond: C13#N21
Aromatic bonds: C5:C8, C5:C10, C6:C8, C6:C20, C10:C14, C14:C20

SMILES: N#CC/C=C/C=C\c1ccc(C(F)(F)F)cc1

Atoms in the order of the SMILES: N21, C13, C27, C11, C16, C25, C18, C5, C10, C14, C20, C26, F15, F19, F3, C6, C8

---

{"atoms": ["H", "H", "C", "C", "O", "H", "C", "C", "H", "H", "H", "H", "H", "H", "C", "N", "C", "C", "C", "H", "H", "H", "H", "C", "C", "Br", "H"],
 "positions": [[0.0875, -0.1926, -0.2517], [-0.0667, -0.1891, -0.0611], [0.0115, -0.1145, -0.0672], [0.2126, 0.0749, -0.0831], [0.2912, -0.014, -0.2842], [0.1854, -0.1056, -0.4374], [-0.1376, 0.1155, 0.1769], [-0.2526, 0.1075, 0.2759], [-0.1523, -0.0932, 0.1308], [0.2922, 0.1474, -0.091], [0.3612, -0.0886, -0.4567], [-0.2846, 0.2091, 0.3011], [0.1372, 0.1497, 0.1014], [-0.2176, 0.0608, 0.3678], [0.0991, -0.1167, -0.1758], [-0.3601, 0.0247, 0.221], [0.2, -0.0216, -0.1837], [0.0225, -0.0192, 0.0331], [0.125, 0.0757, 0.0235], [-0.062, 0.1853, 0.213], [0.2957, -0.2117, -0.3465], [-0.4102, 0.0753, 0.1492], [-0.4274, 0.0017, 0.2928], [-0.0744, -0.0193, 0.1468], [0.2817, -0.1112, -0.3864], [0.0174, -0.0852, 0.3098], [-0.1749, 0.1548, 0.0817]]}

Bonds of each atom but hydrogen, with their lengths:
C3: H2 0.1082, C15 0.1395, C18 0.1388
C4: H10 0.1080, C17 0.1400, C19 0.1380
O5: C17 0.1359, C25 0.1414
C7: C8 0.1520, H20 0.1090, C24 0.1519, H27 0.1095
C8: C7 0.1520, H12 0.1095, H14 0.1089, N16 0.1464
C15: H1 0.1080, C3 0.1395, C17 0.1389
N16: C8 0.1464, H22 0.1011, H23 0.1011
C17: C4 0.1400, O5 0.1359, C15 0.1389
C18: C3 0.1388, C19 0.1400, C24 0.1494
C19: C4 0.1380, H13 0.1081, C18 0.1400
C24: C7 0.1519, H9 0.1086, C18 0.1494, Br26 0.1983
C25: O5 0.1414, H6 0.1091, H11 0.1085, H21 0.1090
Br26: C24 0.1983

Aromatic bonds: C3:C15, C3:C18, C4:C17, C4:C19, C15:C17, C18:C19

SMILES: COc1ccc([C@@H](Br)CCN)cc1

Atoms in the order of the SMILES: C25, O5, C17, C4, C19, C18, C24, Br26, C7, C8, N16, C3, C15